**Conformers (computed, gas phase, atoms numbered as in the SMILES, hydrogens last, ±0.4 kJ/mol)**

C=C(C)C/C(=N/O)C(N)=O:

conformer,shape,relative energy (kJ/mol)
1,C1-C2-C4-C5 103°; C2-C4-C5-N6 106°; C5-N6-O7-H18 -178°; C4-C5-C8-N9 147°; C5-C8-N9-H19 20°; hydrogen bond N9-H···O7 2.01 Å,0.00
2,C1-C2-C4-C5 46°; C2-C4-C5-N6 -115°; C5-N6-O7-H18 180°; C4-C5-C8-N9 -161°; C5-C8-N9-H19 -178°; hydrogen bond N9-H···O7 1.95 Å,1.31
3,C1-C2-C4-C5 -111°; C2-C4-C5-N6 9°; C5-N6-O7-H18 -179°; C4-C5-C8-N9 -165°; C5-C8-N9-H19 -179°; hydrogen bond N9-H···O7 1.92 Å,5.69

C=C(C)C/C(=N\O)C(N)=O:

conformer,shape,relative energy (kJ/mol)
1,C1-C2-C4-C5 -105°; C2-C4-C5-N6 -96°; C5-N6-O7-H18 -177°; C4-C5-C8-N9 -168°; C5-C8-N9-H19 -8°,0.00
2,C1-C2-C4-C5 -118°; C2-C4-C5-N6 85°; C5-N6-O7-H18 179°; C4-C5-C8-N9 175°; C5-C8-N9-H19 175°,0.32
3,C1-C2-C4-C5 -114°; C2-C4-C5-N6 85°; C5-N6-O7-H18 179°; C4-C5-C8-N9 175°; C5-C8-N9-H19 175°,0.38
4,C1-C2-C4-C5 -14°; C2-C4-C5-N6 91°; C5-N6-O7-H18 179°; C4-C5-C8-N9 173°; C5-C8-N9-H19 6°,0.79

C=C(C)C/C(=N/O)SC:

conformer,shape,relative energy (kJ/mol)
1,C1-C2-C4-C5 112°; C2-C4-C5-N6 103°; C5-N6-O7-H17 -177°; C4-C5-S8-C9 143°,0.00
2,C1-C2-C4-C5 108°; C2-C4-C5-N6 109°; C5-N6-O7-H17 -7°; C4-C5-S8-C9 97°,3.96
3,C1-C2-C4-C5 121°; C2-C4-C5-N6 -88°; C5-N6-O7-H17 177°; C4-C5-S8-C9 -143°,4.98
4,C1-C2-C4-C5 108°; C2-C4-C5-N6 106°; C5-N6-O7-H17 7°; C4-C5-S8-C9 -99°,7.39
5,C1-C2-C4-C5 -18°; C2-C4-C5-N6 110°; C5-N6-O7-H17 9°; C4-C5-S8-C9 -104°,9.40

C=C(C)C/C(=N\O)SC:

conformer,shape,relative energy (kJ/mol)
1,C1-C2-C4-C5 117°; C2-C4-C5-N6 97°; C5-N6-O7-H17 178°; C4-C5-S8-C9 178°,0.00
2,C1-C2-C4-C5 -7°; C2-C4-C5-N6 84°; C5-N6-O7-H17 179°; C4-C5-S8-C9 177°,1.55
3,C1-C2-C4-C5 114°; C2-C4-C5-N6 -82°; C5-N6-O7-H17 -179°; C4-C5-S8-C9 -178°,2.52

C=C(C)C/C(=N/O)c1ccc(C#N)cc1:

conformer,shape,relative energy (kJ/mol)
1,C1-C2-C4-C5 120°; C2-C4-C5-N6 120°; C5-N6-O7-H23 -176°; C4-C5-C8-C9 130°,0.00
2,C1-C2-C4-C5 125°; C2-C4-C5-N6 105°; C5-N6-O7-H23 178°; C4-C5-C8-C9 54°,2.28
3,C1-C2-C4-C5 19°; C2-C4-C5-N6 -111°; C5-N6-O7-H23 177°; C4-C5-C8-C9 47°,3.87

C=C(C)C/C(=N/O)c1ccc(C)cc1:

conformer,shape,relative energy (kJ/mol)
1,C1-C2-C4-C5 122°; C2-C4-C5-N6 119°; C5-N6-O7-H22 -177°; C4-C5-C8-C9 133°,0.00
2,C1-C2-C4-C5 123°; C2-C4-C5-N6 120°; C5-N6-O7-H22 -177°; C4-C5-C8-C9 -43°,0.04
3,C1-C2-C4-C5 -123°; C2-C4-C5-N6 -118°; C5-N6-O7-H22 176°; C4-C5-C8-C9 -134°,0.12
4,C1-C2-C4-C5 128°; C2-C4-C5-N6 103°; C5-N6-O7-H22 178°; C4-C5-C8-C9 -128°,3.05
5,C1-C2-C4-C5 -99°; C2-C4-C5-N6 110°; C5-N6-O7-H22 -177°; C4-C5-C8-C9 126°,5.13